Calculated conformers (gas phase, atoms numbered as in the SMILES, hydrogens last, ±0.1 kcal/mol)

O=C(O)CC(=O)/N=C\Br

conformer: shape, ΔE (kcal/mol)
1: O1-C2-O3-H10 -176°; O1-C2-C4-C5 166°; C2-C4-C5-O6 14°; C4-C5-N7-C8 94°; hydrogen bond O3-H···O6 1.76 Å, 0.00
2: O1-C2-O3-H10 -3°; O1-C2-C4-C5 95°; C2-C4-C5-O6 3°; C4-C5-N7-C8 94°, 0.41
3: O1-C2-O3-H10 -3°; O1-C2-C4-C5 99°; C2-C4-C5-O6 -4°; C4-C5-N7-C8 -94°, 0.43
4: O1-C2-O3-H10 0°; O1-C2-C4-C5 2°; C2-C4-C5-O6 -127°; C4-C5-N7-C8 -122°, 0.56
5: O1-C2-O3-H10 0°; O1-C2-C4-C5 127°; C2-C4-C5-O6 143°; C4-C5-N7-C8 121°, 1.21

O=C(O)CC(=O)/N=C\CF

1: O1-C2-O3-H11 -1°; O1-C2-C4-C5 -10°; C2-C4-C5-O6 113°; C4-C5-N7-C8 127°; N7-C8-C9-F10 -164°, 0.00
2: O1-C2-O3-H11 0°; O1-C2-C4-C5 -142°; C2-C4-C5-O6 -128°; C4-C5-N7-C8 -129°; N7-C8-C9-F10 155°, 1.35

O=C(O)CC(=O)/N=C/Cc1ccccc1

1: O1-C2-O3-H16 -5°; O1-C2-C4-C5 120°; C2-C4-C5-O6 146°; C4-C5-N7-C8 117°; N7-C8-C9-C10 104°, 0.00
2: O1-C2-O3-H16 -175°; O1-C2-C4-C5 163°; C2-C4-C5-O6 18°; C4-C5-N7-C8 129°; N7-C8-C9-C10 114°; hydrogen bond O3-H···O6 1.75 Å, 0.73

O=C(O)CC(=O)/N=C\Cc1ccccc1

1: O1-C2-O3-H16 177°; O1-C2-C4-C5 -164°; C2-C4-C5-O6 -20°; C4-C5-N7-C8 -111°; N7-C8-C9-C10 48°; hydrogen bond O3-H···O6 1.73 Å, 0.00
2: O1-C2-O3-H16 -1°; O1-C2-C4-C5 -10°; C2-C4-C5-O6 120°; C4-C5-N7-C8 120°; N7-C8-C9-C10 116°, 0.81
3: O1-C2-O3-H16 -1°; O1-C2-C4-C5 -9°; C2-C4-C5-O6 114°; C4-C5-N7-C8 125°; N7-C8-C9-C10 -143°, 1.36
4: O1-C2-O3-H16 -174°; O1-C2-C4-C5 155°; C2-C4-C5-O6 28°; C4-C5-N7-C8 111°; N7-C8-C9-C10 116°; hydrogen bond O3-H···O6 1.76 Å, 1.50
5: O1-C2-O3-H16 -175°; O1-C2-C4-C5 161°; C2-C4-C5-O6 19°; C4-C5-N7-C8 113°; N7-C8-C9-C10 115°; hydrogen bond O3-H···O6 1.74 Å, 1.53